## Conformers, computed (isolated molecules, atoms numbered as in the SMILES, hydrogens last, machine-learned potential, ±0.4 kJ/mol)

### C#C[C@@H]1CCC[C@H](Cc2ccccc2)N1

conformer: shape, ΔE (kJ/mol)
- 1: C6-C7-C8-C9 65°; C7-C8-C9-C10 75°; C2 on C3 equatorial; C8 on C7 equatorial, 0.0
- 2: C6-C7-C8-C9 -64°; C7-C8-C9-C10 92°; C2 on C3 equatorial; C8 on C7 equatorial, 2.7
- 3: C6-C7-C8-C9 63°; C7-C8-C9-C10 -104°; C2 on C3 equatorial; C8 on C7 equatorial, 4.3
- 4: C6-C7-C8-C9 -50°; C7-C8-C9-C10 106°; C2 on C3 equatorial; C8 on C7 equatorial, 4.9
- 5: C6-C7-C8-C9 161°; C7-C8-C9-C10 79°; C2 on C3 equatorial; C8 on C7 equatorial, 8.7

### C#C[C@@H]1CCC[C@H](F)N1

- 1: C2 on C3 equatorial; F8 on C7 equatorial, 0.0
- 2: differs in other angles, 28.8

### C#C[C@@H]1CCC[C@H](N)N1

- 1: C6-C7-N8-H19 -68°; C2 on C3 equatorial; N8 on C7 equatorial, 0.0
- 2: C6-C7-N8-H19 64°; C2 on C3 equatorial; N8 on C7 equatorial, 0.9
- 3: C6-C7-N8-H19 175°; C2 on C3 equatorial; N8 on C7 equatorial, 3.8
- 4: C6-C7-N8-H19 -56°; C2 on C3 equatorial; N8 on C7 equatorial, 3.9
- 5: C6-C7-N8-H19 50°; C2 on C3 equatorial; N8 on C7 equatorial, 13.4

### C#C[C@@H]1CCC[C@@H](NC(C)=O)N1

- 1: C6-C7-N8-C9 -86°; C7-N8-C9-C10 173°; C2 on C3 axial; N8 on C7 equatorial, 0.0
- 2: C6-C7-N8-C9 -148°; C7-N8-C9-C10 13°; C2 on C3 axial; N8 on C7 equatorial, 6.3
- 3: C6-C7-N8-C9 70°; C7-N8-C9-C10 176°; C2 on C3 axial; N8 on C7 equatorial; hydrogen bond N12-H···O11 2.23 Å, 9.3
- 4: C6-C7-N8-C9 -72°; C7-N8-C9-C10 -168°; C2 on C3 equatorial; N8 on C7 axial, 12.3
- 5: C6-C7-N8-C9 -165°; C7-N8-C9-C10 14°; C2 on C3 axial; N8 on C7 equatorial, 14.1

### C#C[C@@H]1CCC[C@H](NC(C)=O)N1

- 1: C6-C7-N8-C9 89°; C7-N8-C9-C10 -174°; C2 on C3 equatorial; N8 on C7 equatorial, 0.0
- 2: C6-C7-N8-C9 95°; C7-N8-C9-C10 -179°; C2 on C3 equatorial; N8 on C7 equatorial, 0.0
- 3: C6-C7-N8-C9 149°; C7-N8-C9-C10 -14°; C2 on C3 equatorial; N8 on C7 equatorial, 10.0
- 4: C6-C7-N8-C9 92°; C7-N8-C9-C10 13°; C2 on C3 equatorial; N8 on C7 equatorial, 11.2
- 5: C6-C7-N8-C9 165°; C7-N8-C9-C10 -12°; C2 on C3 equatorial; N8 on C7 equatorial, 11.8

### C#C[C@@H]1CCC[C@H](OC)N1

- 1: C6-C7-O8-C9 167°; C2 on C3 equatorial; O8 on C7 equatorial, 0.0
- 2: C6-C7-O8-C9 -56°; C2 on C3 equatorial; O8 on C7 equatorial, 4.6
- 3: C6-C7-O8-C9 172°; C2 on C3 equatorial; O8 on C7 equatorial, 6.1
- 4: C6-C7-O8-C9 77°; C2 on C3 equatorial; O8 on C7 equatorial, 7.4
- 5: C6-C7-O8-C9 74°; C2 on C3 equatorial; O8 on C7 equatorial, 14.1